Calculated reaction enthalpies from bond strengths (gas phase, 298.15 K, bond dissociation enthalpies in kJ/mol, ±2 kJ/mol)

Nc1cccc(O)n1 + S (hydrogen sulfide) -> Oc1cccc(S)n1 + N (ammonia)
Broken: C-N in Nc1cccc(O)n1 443.5, S-H in S (hydrogen sulfide) 380.5
Formed: C-S in Oc1cccc(S)n1 358.9, N-H in N (ammonia) 448.6
ΔH = 824.0 - 807.5 = 16.5 kJ/mol

Nc1cccc(S)n1 + O (water) -> NO (hydroxylamine) + Sc1ccccn1 (2-mercaptopyridine)
Broken: N-C in Nc1cccc(S)n1 442.3, O-H in O (water) 496.4
Formed: N-O in NO (hydroxylamine) 265.9, C-H in Sc1ccccn1 (2-mercaptopyridine) 451.4
ΔH = 938.7 - 717.3 = 221.4 kJ/mol